## Calculated enthalpies of homolysis (gas phase, 298.15 K, machine-learned potential, ±2 kJ/mol)

### C=Cc1cocc1OC(C)=O

bond,radicals formed,enthalpy of homolysis (kJ/mol)
C-C,vinyl radical ([CH]=C) + CC(=O)Oc1[c]coc1,521
C-O,C=Cc1[c]coc1 + CC([O])=O,435
C-O,C=Cc1cocc1[O] + acetyl radical (C[C]=O),298
C-C,C=Cc1cocc1O[C]=O + methyl radical ([CH3]),400
C-H,[CH]=Cc1cocc1OC(C)=O + hydrogen atom ([H]),468
C-H,C=[C]c1cocc1OC(C)=O + hydrogen atom ([H]),440
C-H,C=Cc1[c]occ1OC(C)=O + hydrogen atom ([H]),501
C-H,C=Cc1co[c]c1OC(C)=O + hydrogen atom ([H]),506
C-H,[CH2]C(=O)Oc1cocc1C=C + hydrogen atom ([H]),411

### NCc1ccc(C(F)(F)F)o1

bond,radicals formed,enthalpy of homolysis (kJ/mol)
C-N,amino radical ([NH2]) + [CH2]c1ccc(C(F)(F)F)o1,296
C-C,[CH2]N + FC(F)(F)c1cc[c]o1,443
C-C,NCc1cc[c]o1 + F[C](F)F,484
C-F,NCc1ccc([C](F)F)o1 + fluorine atom ([F]),496
N-H,[NH]Cc1ccc(C(F)(F)F)o1 + hydrogen atom ([H]),422
C-H,N[CH]c1ccc(C(F)(F)F)o1 + hydrogen atom ([H]),328
C-H,NCc1[c]cc(C(F)(F)F)o1 + hydrogen atom ([H]),504
C-H,NCc1c[c]c(C(F)(F)F)o1 + hydrogen atom ([H]),506

### N#CC(O)(CCCl)C(=O)O

bond,radicals formed,enthalpy of homolysis (kJ/mol)
C-C,[C]#N + O=C(O)[C](O)CCCl,402
C-O,N#C[C](CCCl)C(=O)O + hydroxyl radical ([OH]),342
C-C,N#C[C](O)C(=O)O + [CH2]CCl,304
C-C,[CH2]C(O)(C#N)C(=O)O + [CH2]Cl,379
C-Cl,[CH2]CC(O)(C#N)C(=O)O + chlorine atom ([Cl]),350
C-C,N#C[C](O)CCCl + O=[C]O,317
C-O,N#CC(O)([C]=O)CCCl + hydroxyl radical ([OH]),465
O-H,N#CC([O])(CCCl)C(=O)O + hydrogen atom ([H]),467
C-H,N#CC(O)([CH]CCl)C(=O)O + hydrogen atom ([H]),419
C-H,N#CC(O)(C[CH]Cl)C(=O)O + hydrogen atom ([H]),408
O-H,N#CC(O)(CCCl)C([O])=O + hydrogen atom ([H]),477